Vibrations (calculated, isolated molecules, harmonic):

C1CCC(CC[C@@]23CCC[C@@H]2CCN3)CC1, C15H27N:

Frequencies (harmonic, cm-1): 19, 41, 70, 92, 129, 166, 182, 212, 222, 231, 275, 324, 343, 362, 417, 427, 442, 451, 467, 539, 548, 569, 604, 664, 739, 762, 796, 806, 818, 852, 860, 881, 884, 907, 911, 932, 936, 944, 959, 972, 987, 1007, 1020, 1034, 1047, 1056, 1061, 1073, 1077, 1093, 1110, 1120, 1130, 1137, 1165, 1176, 1202, 1203, 1215, 1225, 1238, 1254, 1266, 1282, 1292, 1298, 1302, 1315, 1322, 1326, 1332, 1341, 1348, 1351, 1356, 1362, 1366, 1373, 1386, 1388, 1390, 1405, 1410, 1439, 1476, 1485, 1488, 1490, 1491, 1492, 1495, 1496, 1502, 1510, 1510, 1527, 2954, 2976, 3003, 3004, 3008, 3013, 3014, 3016, 3020, 3024, 3026, 3038, 3051, 3054, 3059, 3064, 3070, 3070, 3071, 3076, 3081, 3090, 3094, 3095, 3101, 3110, 3525
Zero-point energy: 252.6 kcal/mol
Entropy at 298.15 K (vibrations below 60 cm^-1 counted as 60): 509.0 J/(mol K)
Rotational constants (GHz): 1.205, 0.222, 0.213

C1CCC(CCC2CCCCC2)CC1, C14H26:

Frequencies (harmonic, cm-1): 32, 46, 66, 114, 137, 188, 233, 242, 271, 306, 338, 348, 397, 407, 431, 443, 448, 476, 530, 556, 603, 734, 789, 797, 798, 833, 838, 858, 867, 885, 905, 920, 928, 934, 944, 986, 991, 1038, 1050, 1055, 1056, 1066, 1075, 1096, 1110, 1111, 1131, 1133, 1137, 1161, 1188, 1204, 1234, 1247, 1283, 1293, 1294, 1299, 1304, 1305, 1323, 1334, 1347, 1357, 1367, 1371, 1380, 1385, 1387, 1387, 1388, 1391, 1394, 1404, 1410, 1418, 1479, 1484, 1487, 1489, 1491, 1492, 1494, 1496, 1505, 1505, 1510, 1515, 2990, 3000, 3005, 3010, 3013, 3014, 3014, 3015, 3016, 3020, 3025, 3028, 3029, 3032, 3050, 3060, 3061, 3067, 3070, 3070, 3071, 3072, 3073, 3074, 3077, 3083
Zero-point energy: 238.1 kcal/mol
Entropy at 298.15 K (vibrations below 60 cm^-1 counted as 60): 482.1 J/(mol K)
Rotational constants (GHz): 1.673, 0.294, 0.276

C1CC[C@@H](CC[C@H]2CCCNC2)SC1, C12H23NS:

Frequencies (harmonic, cm-1): 21, 39, 57, 99, 123, 166, 182, 216, 237, 242, 306, 334, 358, 380, 402, 427, 457, 464, 484, 540, 599, 654, 701, 768, 778, 808, 828, 853, 871, 890, 892, 912, 943, 967, 972, 983, 998, 1042, 1054, 1060, 1080, 1090, 1105, 1122, 1123, 1135, 1154, 1160, 1173, 1198, 1214, 1252, 1257, 1264, 1288, 1294, 1309, 1321, 1324, 1338, 1346, 1350, 1359, 1378, 1380, 1384, 1391, 1394, 1394, 1407, 1412, 1470, 1476, 1479, 1484, 1487, 1488, 1489, 1498, 1499, 1500, 1505, 2978, 3006, 3008, 3008, 3012, 3014, 3016, 3017, 3017, 3025, 3030, 3035, 3052, 3064, 3070, 3072, 3074, 3076, 3078, 3082, 3090, 3105, 3502
Zero-point energy: 213.4 kcal/mol
Entropy at 298.15 K (vibrations below 60 cm^-1 counted as 60): 498.2 J/(mol K)
Rotational constants (GHz): 1.779, 0.212, 0.206

C1CCC(CCCC2CCOCC2)CC1, C14H26O:

Frequencies (harmonic, cm-1): 14, 33, 58, 80, 94, 145, 160, 211, 213, 230, 255, 328, 344, 361, 406, 422, 442, 457, 465, 491, 524, 563, 639, 741, 782, 797, 811, 824, 846, 861, 879, 898, 906, 910, 935, 974, 992, 1011, 1030, 1033, 1048, 1056, 1068, 1074, 1075, 1092, 1102, 1114, 1130, 1133, 1157, 1190, 1199, 1215, 1218, 1243, 1270, 1273, 1291, 1294, 1296, 1312, 1323, 1332, 1333, 1347, 1353, 1369, 1371, 1375, 1386, 1388, 1389, 1391, 1400, 1400, 1408, 1413, 1431, 1477, 1482, 1488, 1489, 1490, 1491, 1492, 1496, 1506, 1509, 1511, 1518, 2981, 2983, 2988, 2999, 3001, 3008, 3012, 3015, 3015, 3017, 3018, 3021, 3032, 3039, 3043, 3057, 3061, 3071, 3072, 3073, 3078, 3079, 3083, 3092, 3103, 3105
Zero-point energy: 240.8 kcal/mol
Entropy at 298.15 K (vibrations below 60 cm^-1 counted as 60): 513.7 J/(mol K)
Rotational constants (GHz): 1.659, 0.188, 0.179

C1CC[C@@H](CCCN2CC[C@H]3NCC[C@@H]32)OC1, C14H26N2O:

Frequencies (harmonic, cm-1): 23, 43, 56, 83, 96, 122, 139, 166, 194, 214, 252, 271, 305, 333, 346, 389, 440, 456, 468, 487, 495, 521, 568, 576, 622, 683, 784, 801, 815, 833, 842, 853, 871, 886, 911, 922, 931, 947, 954, 966, 968, 975, 996, 1022, 1036, 1060, 1072, 1075, 1085, 1120, 1131, 1138, 1148, 1155, 1168, 1186, 1188, 1204, 1214, 1224, 1237, 1242, 1258, 1270, 1273, 1282, 1292, 1296, 1307, 1317, 1330, 1331, 1348, 1365, 1368, 1371, 1379, 1383, 1387, 1391, 1394, 1404, 1417, 1429, 1435, 1464, 1474, 1480, 1487, 1488, 1496, 1497, 1502, 1504, 1509, 1520, 1525, 2851, 2913, 2960, 2971, 2996, 3017, 3018, 3022, 3025, 3032, 3036, 3045, 3059, 3060, 3066, 3072, 3074, 3076, 3080, 3087, 3092, 3105, 3107, 3121, 3130, 3490
Zero-point energy: 248.4 kcal/mol
Entropy at 298.15 K (vibrations below 60 cm^-1 counted as 60): 531.0 J/(mol K)
Rotational constants (GHz): 0.688, 0.316, 0.278

C1CC[C@@H](CCCN2CC[C@H]3NCC[C@H]32)OC1, C14H26N2O:

Frequencies (harmonic, cm-1): 17, 19, 43, 69, 94, 125, 142, 190, 197, 236, 248, 308, 312, 341, 358, 391, 440, 452, 458, 489, 529, 571, 575, 603, 639, 707, 759, 796, 820, 834, 848, 870, 872, 889, 895, 911, 920, 935, 947, 953, 964, 988, 1008, 1022, 1036, 1052, 1067, 1079, 1090, 1105, 1114, 1115, 1124, 1140, 1145, 1159, 1178, 1203, 1204, 1209, 1229, 1235, 1238, 1259, 1279, 1284, 1292, 1306, 1310, 1318, 1320, 1327, 1331, 1340, 1351, 1364, 1370, 1385, 1388, 1388, 1400, 1404, 1411, 1416, 1427, 1440, 1476, 1482, 1484, 1488, 1492, 1498, 1501, 1503, 1508, 1510, 1525, 2932, 2934, 2957, 2972, 2999, 3021, 3026, 3029, 3031, 3036, 3048, 3050, 3054, 3066, 3078, 3080, 3082, 3088, 3090, 3093, 3099, 3101, 3108, 3115, 3124, 3545
Zero-point energy: 248.5 kcal/mol
Entropy at 298.15 K (vibrations below 60 cm^-1 counted as 60): 530.5 J/(mol K)
Rotational constants (GHz): 1.016, 0.198, 0.181